# Calculated enthalpies of homolysis (isolated molecules, 298.15 K, ±0.02 eV)

## NCC(O)CCO

bond: radicals formed, enthalpy of homolysis (eV)
C-N: amino radical ([NH2]) + [CH2]C(O)CCO, 3.895
C-C: [CH2]N + O[CH]CCO, 3.529
C-O: NC[CH]CCO + hydroxyl radical ([OH]), 4.200
C-C: NC[CH]O + [CH2]CO, 3.826
C-C: [CH2]C(O)CN + [CH2]O, 3.889
C-O: [CH2]CC(O)CN + hydroxyl radical ([OH]), 4.181
N-H: [NH]CC(O)CCO + hydrogen atom ([H]), 4.423
C-H: N[CH]C(O)CCO + hydrogen atom ([H]), 4.095
C-H: NC[C](O)CCO + hydrogen atom ([H]), 4.151
O-H: NCC([O])CCO + hydrogen atom ([H]), 4.704
C-H: NCC(O)[CH]CO + hydrogen atom ([H]), 4.410
C-H: NCC(O)C[CH]O + hydrogen atom ([H]), 4.044
O-H: NCC(O)CC[O] + hydrogen atom ([H]), 4.609

## C#CC1CC(=O)N(S)C1

C-C: [C]#C + O=C1C[CH]CN1S, 5.309
N-S: C#CC1C[N]C(=O)C1 + sulfanyl radical ([SH]), 3.079
C-H: [C]#CC1CC(=O)N(S)C1 + hydrogen atom ([H]), 5.796
C-H: C#C[C]1CC(=O)N(S)C1 + hydrogen atom ([H]), 3.763
C-H: C#CC1[CH]C(=O)N(S)C1 + hydrogen atom ([H]), 4.192
S-H: C#CC1CC(=O)N([S])C1 + hydrogen atom ([H]), 3.257
C-H: C#CC1[CH]N(S)C(=O)C1 + hydrogen atom ([H]), 4.134

## CC(=O)c1cc(C)on1

C-C: methyl radical ([CH3]) + Cc1cc([C]=O)no1, 3.853
C-C: acetyl radical (C[C]=O) + Cc1c[c]no1, 4.414
C-C: CC(=O)c1c[c]on1 + methyl radical ([CH3]), 4.925
C-H: [CH2]C(=O)c1cc(C)on1 + hydrogen atom ([H]), 4.156
C-H: CC(=O)c1[c]c(C)on1 + hydrogen atom ([H]), 5.322
C-H: [CH2]c1cc(C(C)=O)no1 + hydrogen atom ([H]), 3.925

## C=CCC(=O)CSC

C-C: vinyl radical ([CH]=C) + [CH2]C(=O)CSC, 4.083
C-C: allyl radical ([CH2]C=C) + CSC[C]=O, 3.021
C-C: C=CC[C]=O + [CH2]SC, 3.319
C-S: [CH2]C(=O)CC=C + C[S], 2.941
C-S: C=CCC(=O)C[S] + methyl radical ([CH3]), 3.262
C-H: [CH]=CCC(=O)CSC + hydrogen atom ([H]), 4.828
C-H: C=[C]CC(=O)CSC + hydrogen atom ([H]), 4.690
C-H: C=C[CH]C(=O)CSC + hydrogen atom ([H]), 3.482
C-H: C=CCC(=O)[CH]SC + hydrogen atom ([H]), 3.660
C-H: [CH2]SCC(=O)CC=C + hydrogen atom ([H]), 4.101

## CC(CCN)C1CC1

C-C: methyl radical ([CH3]) + NCC[CH]C1CC1, 3.743
C-C: C[CH]C1CC1 + [CH2]CN, 3.753
C-C: [CH2]C(C)C1CC1 + [CH2]N, 3.561
C-N: [CH2]CC(C)C1CC1 + amino radical ([NH2]), 3.701
C-C: C[CH]CCN + [CH]1CC1, 4.213
C-H: [CH2]C(CCN)C1CC1 + hydrogen atom ([H]), 4.419
C-H: C[C](CCN)C1CC1 + hydrogen atom ([H]), 4.158
C-H: CC([CH]CN)C1CC1 + hydrogen atom ([H]), 4.330
C-H: CC(C[CH]N)C1CC1 + hydrogen atom ([H]), 3.999
N-H: CC(CC[NH])C1CC1 + hydrogen atom ([H]), 4.340
C-H: CC(CCN)[C]1CC1 + hydrogen atom ([H]), 4.630
C-H: CC(CCN)C1[CH]C1 + hydrogen atom ([H]), 4.741

## ONCCn1cnnc1

N-O: hydroxyl radical ([OH]) + [NH]CCn1cnnc1, 2.787
C-N: [NH]O + [CH2]Cn1cnnc1, 3.146
C-C: [CH2]NO + [CH2]n1cnnc1, 3.565
C-N: [CH2]CNO + C1=NN=C[N]1, 3.940
O-H: [O]NCCn1cnnc1 + hydrogen atom ([H]), 3.316
N-H: O[N]CCn1cnnc1 + hydrogen atom ([H]), 3.585
C-H: ON[CH]Cn1cnnc1 + hydrogen atom ([H]), 4.190
C-H: ONC[CH]n1cnnc1 + hydrogen atom ([H]), 4.174
C-H: ONCCn1[c]nnc1 + hydrogen atom ([H]), 5.132

## C#Cc1cscc1C#C

C-C: [C]#C + C#Cc1[c]csc1, 6.197
C-H: [C]#Cc1cscc1C#C + hydrogen atom ([H]), 5.650
C-H: C#Cc1[c]scc1C#C + hydrogen atom ([H]), 5.160